Bond lengths and angles (calculated, isolated molecules, atoms numbered as in the SMILES, hydrogens last)

**CC(C)(C)C[C@H](C(=O)O)c1ccc(Cl)cc1**

bond: length (Å)
C1-C2: 1.527
C2-C3: 1.528
C2-C4: 1.528
C2-C5: 1.537
C5-C6: 1.533
C6-C7: 1.513
C7=O8: 1.203
C7-O9: 1.348
C6-C10: 1.517
C10:C11: 1.392
C11:C12: 1.391
C12:C13: 1.387
C13-Cl14: 1.732
C13:C15: 1.389
C15:C16: 1.388
C16:C10: 1.396

angle: value (degrees)
C1-C2-C3: 109.0
C1-C2-C4: 109.4
C1-C2-C5: 111.8
C3-C2-C4: 108.8
C3-C2-C5: 107.4
C4-C2-C5: 110.4
C2-C5-C6: 116.1
C5-C6-C7: 111.5
C5-C6-C10: 111.4
C7-C6-C10: 107.5
C6-C7-O8: 125.5
C6-C7-O9: 111.9
O8-C7-O9: 122.6
C6-C10-C11: 120.4

**O=NOc1ccc(C(F)(F)F)cc1**

bond: length (Å)
O1=N2: 1.157
N2-O3: 1.483
O3-C4: 1.378
C4:C5: 1.389
C5:C6: 1.387
C6:C7: 1.391
C7-C8: 1.499
C8-F9: 1.337
C8-F10: 1.341
C8-F11: 1.337
C7:C12: 1.390
C12:C13: 1.389
C13:C4: 1.390

angle: value (degrees)
O1-N2-O3: 109.8
N2-O3-C4: 110.7
O3-C4-C5: 117.1
O3-C4-C13: 121.6
C5-C4-C13: 121.2
C4-C5-C6: 119.3
C5-C6-C7: 119.9
C6-C7-C8: 119.8
C6-C7-C12: 120.4
C8-C7-C12: 119.8
C7-C8-F9: 111.9
C7-C8-F10: 111.7
C7-C8-F11: 111.9
F9-C8-F10: 106.8

**CC(=O)Nc1nc(C(C)(C)C)c[nH]1**

bond: length (Å)
C1-C2: 1.505
C2=O3: 1.221
C2-N4: 1.363
N4-C5: 1.390
C5:N6: 1.307
N6:C7: 1.386
C7-C8: 1.501
C8-C9: 1.525
C8-C10: 1.531
C8-C11: 1.531
C7:C12: 1.367
C12:N13: 1.383
N13:C5: 1.347

angle: value (degrees)
C1-C2-O3: 122.1
C1-C2-N4: 115.5
O3-C2-N4: 122.4
C2-N4-C5: 125.1
N4-C5-N6: 123.2
N4-C5-N13: 123.4
N6-C5-N13: 113.5
C5-N6-C7: 104.6
N6-C7-C8: 120.7
N6-C7-C12: 109.9
C8-C7-C12: 129.5
C7-C8-C9: 110.1
C7-C8-C10: 109.1
C7-C8-C11: 109.1